Calculated acidities of C=CC(N)OC(C)=O (gas phase, 298.15 K, machine-learned potential, ±0.5 kcal/mol):

ion formed: atom, deprotonation enthalpy (kcal/mol)
C=CC(N)OC([CH2-])=O: C, 367.1